Acidities, computed (isolated molecules, 298.15 K, ±0.5 kcal/mol):

CCN1CCC(C(N)=O)CC1=O:

ion formed: atom | deprotonation enthalpy (kcal/mol)
CCN1CCC(C([NH-])=O)CC1=O: N | 352.2
CCN1CCC(C(N)=O)[CH-]C1=O: C | 363.4
CCN1CC[C-](C(N)=O)CC1=O: C | 367.0

CCN1CCC(CO)CC1=O:

CCN1CCC(C[O-])CC1=O: O | 367.0
CCN1CCC(CO)[CH-]C1=O: C | 371.8

CCN1CCC(F)CC1=O:

CCN1CCC(F)[CH-]C1=O: C | 363.1

CCN1CCC(O)CC1=O:

CCN1CCC([O-])CC1=O: O | 364.9
CCN1CCC(O)[CH-]C1=O: C | 365.1

CCN1CCC(S(C)(=O)=O)CC1=O:

CCN1CCC(S(C)(=O)=O)[CH-]C1=O: C | 360.4
[CH2-]S(=O)(=O)C1CCN(CC)C(=O)C1: C | 360.9
CCN1CC[C-](S(C)(=O)=O)CC1=O: C | 361.2